Calculated bond strengths (isolated molecules, 298.15 K, some bonds left out, from a machine-learned potential, ±0.5 kcal/mol)

**O=CC1CCC(Cl)N1**

bond,radicals formed,bond dissociation enthalpy (kcal/mol)
C-H,O=C[C]1CCC(Cl)N1 + [H],75.0
C-C,[CH]=O + ClC1CC[CH]N1,76.2
C-Cl,O=CC1CC[CH]N1 + [Cl],82.5
C-H,O=[C]C1CCC(Cl)N1 + [H],89.5
C-H,O=CC1CC[C](Cl)N1 + [H],95.1
C-H,O=CC1C[CH]C(Cl)N1 + [H],97.7
C-H,O=CC1[CH]CC(Cl)N1 + [H],98.2
N-H,O=CC1CCC(Cl)[N]1 + [H],98.6

**O=CC1CCCC(SC(C(=O)Nc2cnccn2)n2ccnc2)S1**

bond,radicals formed,bond dissociation enthalpy (kcal/mol)
C-S,O=CC1CCCC([S])S1 + O=C([CH]n1ccnc1)Nc1cnccn1,59.6
C-N,O=CC1CCCC(S[CH]C(=O)Nc2cnccn2)S1 + C1=CN=C[N]1,68.5
C-S,O=CC1CCC[CH]S1 + O=C(Nc1cnccn1)C([S])n1ccnc1,71.5
C-C,[CH]=O + O=C(Nc1cnccn1)C(SC1CCC[CH]S1)n1ccnc1,77.2
C-C,O=CC1CCCC(S[CH]n2ccnc2)S1 + O=[C]Nc1cnccn1,78.5
C-H,O=CC1CCCC(S[C](C(=O)Nc2cnccn2)n2ccnc2)S1 + [H],84.2
C-H,O=CC1CCC[C](SC(C(=O)Nc2cnccn2)n2ccnc2)S1 + [H],88.6
C-N,O=[C]C(SC1CCCC(C=O)S1)n1ccnc1 + [NH]c1cnccn1,90.6
C-H,O=[C]C1CCCC(SC(C(=O)Nc2cnccn2)n2ccnc2)S1 + [H],91.3
C-H,O=CC1[CH]CCC(SC(C(=O)Nc2cnccn2)n2ccnc2)S1 + [H],99.2
C-H,O=CC1CC[CH]C(SC(C(=O)Nc2cnccn2)n2ccnc2)S1 + [H],99.6
C-H,O=CC1C[CH]CC(SC(C(=O)Nc2cnccn2)n2ccnc2)S1 + [H],100.0
N-H,O=CC1CCCC(SC(C(=O)[N]c2cnccn2)n2ccnc2)S1 + [H],106.5
C-H,O=CC1CCCC(SC(C(=O)Nc2cnc[c]n2)n2ccnc2)S1 + [H],108.6
C-H,O=CC1CCCC(SC(C(=O)Nc2[c]nccn2)n2ccnc2)S1 + [H],109.4
C-H,O=CC1CCCC(SC(C(=O)Nc2cn[c]cn2)n2ccnc2)S1 + [H],109.6
C-N,[NH]C(=O)C(SC1CCCC(C=O)S1)n1ccnc1 + [c]1cnccn1,111.1
C-H,O=CC1CCCC(SC(C(=O)Nc2cnccn2)n2[c]ncc2)S1 + [H],116.8
C-H,O=CC1CCCC(SC(C(=O)Nc2cnccn2)n2c[c]nc2)S1 + [H],118.0
C-H,O=CC1CCCC(SC(C(=O)Nc2cnccn2)n2[c]cnc2)S1 + [H],120.8

**O=CC1CCCCC1C(=O)Cc1cc(C(F)F)cc2nccnc12**

bond,radicals formed,bond dissociation enthalpy (kcal/mol)
C-C,O=[C]C1CCCCC1C=O + [CH2]c1cc(C(F)F)cc2nccnc12,73.9
C-C,[CH]=O + O=C(Cc1cc(C(F)F)cc2nccnc12)C1[CH]CCCC1,85.4
C-C,O=CC1[CH]CCCC1 + O=[C]Cc1cc(C(F)F)cc2nccnc12,86.6
C-H,O=C[C]1CCCCC1C(=O)Cc1cc(C(F)F)cc2nccnc12 + [H],87.3
C-H,O=[C]C1CCCCC1C(=O)Cc1cc(C(F)F)cc2nccnc12 + [H],90.2
C-H,O=CC1CCCCC1C(=O)[CH]c1cc(C(F)F)cc2nccnc12 + [H],91.9
C-H,O=CC1CCCCC1C(=O)Cc1cc([C](F)F)cc2nccnc12 + [H],92.1
C-H,O=CC1CCCC[C]1C(=O)Cc1cc(C(F)F)cc2nccnc12 + [H],92.8
C-H,O=CC1[CH]CCCC1C(=O)Cc1cc(C(F)F)cc2nccnc12 + [H],99.1
C-H,O=CC1CC[CH]CC1C(=O)Cc1cc(C(F)F)cc2nccnc12 + [H],99.2
C-H,O=CC1C[CH]CCC1C(=O)Cc1cc(C(F)F)cc2nccnc12 + [H],99.4
C-H,O=CC1CCC[CH]C1C(=O)Cc1cc(C(F)F)cc2nccnc12 + [H],99.8
C-C,[CH2]C(=O)C1CCCCC1C=O + FC(F)c1c[c]c2nccnc2c1,103.3
C-C,O=CC1CCCCC1C(=O)Cc1c[c]cc2nccnc12 + F[CH]F,105.9
C-H,O=CC1CCCCC1C(=O)Cc1cc(C(F)F)cc2nc[c]nc12 + [H],106.4
C-H,O=CC1CCCCC1C(=O)Cc1cc(C(F)F)cc2n[c]cnc12 + [H],106.6
C-F,O=CC1CCCCC1C(=O)Cc1cc([CH]F)cc2nccnc12 + [F],108.3
C-H,O=CC1CCCCC1C(=O)Cc1[c]c(C(F)F)cc2nccnc12 + [H],113.9
C-H,O=CC1CCCCC1C(=O)Cc1cc(C(F)F)[c]c2nccnc12 + [H],116.2

**O=CC1CCCCCC(OC(F)(F)F)C1**

bond,radicals formed,bond dissociation enthalpy (kcal/mol)
C-C,[CH]=O + FC(F)(F)OC1C[CH]CCCCC1,77.5
C-H,O=C[C]1CCCCCC(OC(F)(F)F)C1 + [H],84.4
C-H,O=[C]C1CCCCCC(OC(F)(F)F)C1 + [H],89.6
C-H,O=CC1CCC[CH]CC(OC(F)(F)F)C1 + [H],94.0
C-H,O=CC1[CH]CCCCC(OC(F)(F)F)C1 + [H],94.8
C-H,O=CC1CC[CH]CCC(OC(F)(F)F)C1 + [H],94.8
C-H,O=CC1CCCC[CH]C(OC(F)(F)F)C1 + [H],95.0
C-H,O=CC1CCCCC[C](OC(F)(F)F)C1 + [H],95.5
C-H,O=CC1[CH]C(OC(F)(F)F)CCCCC1 + [H],95.9
C-H,O=CC1C[CH]CCCC(OC(F)(F)F)C1 + [H],96.9
C-O,O=CC1C[CH]CCCCC1 + [O]C(F)(F)F,97.4
C-O,[O]C1CCCCCC(C=O)C1 + F[C](F)F,104.9
C-F,O=CC1CCCCCC(O[C](F)F)C1 + [F],128.2

**O=CC1CCCCOC1**

bond,radicals formed,bond dissociation enthalpy (kcal/mol)
C-C,[CH]=O + [CH]1CCCCOC1,79.5
C-H,O=C[C]1CCCCOC1 + [H],84.5
C-H,O=[C]C1CCCCOC1 + [H],89.1
C-H,O=CC1CCC[CH]OC1 + [H],93.8
C-H,O=CC1[CH]OCCCC1 + [H],94.3
C-H,O=CC1CC[CH]COC1 + [H],96.0
C-H,O=CC1C[CH]CCOC1 + [H],96.8
C-H,O=CC1[CH]CCCOC1 + [H],97.4

**O=CC1CCCCS1**

bond,radicals formed,bond dissociation enthalpy (kcal/mol)
C-C,[CH]=O + [CH]1CCCCS1,77.1
C-H,O=[C]C1CCCCS1 + [H],90.1
C-H,O=CC1CCC[CH]S1 + [H],94.3
C-H,O=CC1CC[CH]CS1 + [H],98.5
C-H,O=CC1[CH]CCCS1 + [H],98.5
C-H,O=CC1C[CH]CCS1 + [H],99.2